Distorted molecules, calculated positions (Å) and forces (eV/Å, ±0.009). Atoms in the order of the SMILES, hydrogens last

C#CCCOC(=N)CC=O:

Energy above the relaxed shape: 0.210 eV

atom x y z Fx Fy Fz
C1 -1.391 -2.752 -0.126 -0.042 -0.680 -0.015
C2 -1.735 -1.595 -0.072 0.089 0.158 -0.037
C3 -2.077 -0.163 0.006 0.653 -1.224 0.713
C4 -1.331 0.534 1.121 -0.377 1.154 -0.264
O5 0.070 0.378 1.014 0.839 0.711 -0.526
C6 0.713 1.166 0.094 -0.814 -1.302 0.100
N7 0.091 2.023 -0.599 -0.281 -0.240 0.621
C8 2.135 0.705 -0.045 0.512 1.420 -0.032
C9 2.286 -0.627 -0.664 0.398 -1.840 -2.330
O10 3.035 -0.897 -1.615 -1.193 0.848 1.957
H11 -1.170 -3.812 -0.172 -0.102 0.849 0.029
H12 -3.121 -0.064 0.190 -0.912 0.128 0.133
H13 -1.853 0.312 -0.910 0.222 0.523 -1.079
H14 -1.622 1.607 1.114 0.371 -0.589 0.015
H15 -1.564 0.117 2.073 -0.276 -0.365 0.641
H16 0.724 2.444 -1.245 0.419 0.443 -0.515
H17 2.697 1.455 -0.618 -0.021 -0.321 0.205
H18 2.549 0.627 0.953 0.193 0.059 0.330
H19 1.605 -1.419 -0.280 0.322 0.268 0.057

N#CC[C@@H]1C(=O)NC(=O)[C@H]1O:

Energy above the relaxed shape: 0.571 eV

atom x y z Fx Fy Fz
N1 1.491 -2.118 1.855 0.027 -0.078 0.060
C2 1.680 -1.193 1.189 -0.374 0.348 -0.277
C3 1.853 -0.028 0.320 -0.200 0.871 -0.710
C4 0.532 0.604 -0.252 -1.786 -7.083 6.126
C5 -0.328 1.083 0.968 0.441 0.868 -0.847
O6 0.066 1.724 1.905 -0.063 -0.254 0.043
N7 -1.651 0.761 0.706 0.143 -0.193 -0.050
C8 -1.813 -0.033 -0.412 0.081 0.044 0.027
O9 -2.849 -0.323 -0.950 -0.048 -0.015 -0.008
C10 -0.425 -0.482 -0.850 0.478 1.177 -0.461
O11 -0.281 -0.466 -2.243 -0.278 -0.230 -0.192
H12 2.371 0.751 0.879 0.097 -0.057 0.035
H13 2.471 -0.313 -0.529 0.124 -0.059 0.059
H14 0.694 1.325 -0.866 1.086 4.526 -3.960
H15 -2.418 1.115 1.255 -0.013 -0.036 0.070
H16 -0.278 -1.489 -0.439 0.250 0.185 0.145
H17 -1.095 -0.820 -2.618 0.035 -0.012 -0.058

C=CCC[C@@H](C=O)C(C)C:

Energy above the relaxed shape: 0.279 eV

atom x y z Fx Fy Fz
C1 -1.267 1.352 3.644 0.001 -0.040 -0.053
C2 -0.887 0.295 2.927 0.037 0.031 0.032
C3 -1.280 0.054 1.505 -0.059 -0.037 -0.175
C4 -0.070 0.072 0.569 0.629 0.754 0.519
C5 -0.375 -0.140 -0.872 -2.892 -3.780 -0.532
C6 -1.177 0.928 -1.521 0.470 0.693 -0.097
O7 -1.324 2.022 -1.035 -0.357 0.308 0.014
C8 0.742 -0.594 -1.794 0.727 0.399 -0.110
C9 1.848 0.455 -1.745 0.290 -0.034 -0.241
C10 1.291 -1.979 -1.471 -0.095 0.051 0.087
H11 -0.942 1.489 4.665 0.005 -0.006 0.016
H12 -1.914 2.109 3.220 -0.004 0.005 -0.001
H13 -0.230 -0.441 3.380 -0.006 0.006 -0.005
H14 -1.773 -0.921 1.423 0.007 0.017 -0.018
H15 -1.997 0.813 1.191 -0.006 -0.003 0.003
H16 0.404 1.052 0.628 0.100 0.065 0.361
H17 0.661 -0.662 0.916 -0.010 -0.004 -0.057
H18 -1.142 -1.072 -0.909 1.244 1.665 0.036
H19 -1.570 0.712 -2.534 -0.032 -0.144 0.133
H20 0.351 -0.627 -2.817 -0.079 0.037 0.083
H21 2.323 0.474 -0.764 -0.004 -0.013 0.009
H22 2.618 0.229 -2.482 0.062 0.039 -0.002
H23 1.468 1.457 -1.950 -0.006 -0.030 -0.001
H24 2.073 -2.251 -2.179 -0.008 0.027 -0.008
H25 1.728 -2.008 -0.473 0.006 -0.003 0.004
H26 0.509 -2.736 -1.521 -0.022 -0.003 0.000

CC(=O)CC[SiH2]CC(=O)O:

Energy above the relaxed shape: 5.374 eV

atom x y z Fx Fy Fz
C1 -0.918 -2.684 0.335 1.348 1.537 -0.507
C2 0.322 -1.783 0.272 -5.186 1.419 -3.350
O3 0.858 -1.411 1.231 3.092 0.774 3.941
C4 0.518 -1.079 -1.066 13.403 -5.855 6.598
C5 1.696 0.047 -0.991 -2.490 -2.485 -1.905
Si6 1.024 1.637 -0.630 -2.367 2.245 1.060
C7 -0.050 1.810 1.049 0.323 -3.229 -0.827
C8 -1.523 1.453 0.759 1.648 -7.684 -2.388
O9 -1.870 0.240 0.214 1.790 6.514 2.493
O10 -2.411 2.268 1.134 19.788 6.736 7.783
H11 -0.866 -3.101 1.308 -0.680 -0.544 0.791
H12 -0.746 -3.389 -0.425 -0.433 -1.339 -0.913
H13 -1.775 -2.022 0.092 0.487 -0.629 0.439
H14 1.078 -2.076 -1.511 -1.222 2.309 -0.070
H15 -0.137 -0.802 -1.604 -9.298 3.090 -6.681
H16 2.443 -0.216 -0.309 1.164 -0.602 0.854
H17 2.057 0.096 -2.023 0.432 0.056 0.241
H18 0.162 2.236 -1.723 0.162 -0.556 0.336
H19 2.070 2.612 -0.534 0.788 0.572 0.300
H20 0.175 2.764 1.431 -0.459 1.304 0.501
H21 0.392 1.033 1.806 -0.972 1.176 -1.485
H22 -3.114 2.129 0.898 -21.318 -4.808 -7.213

C=CO[C@@H](/C=C\CC(=O)O)[S@](C)=O:

Energy above the relaxed shape: 0.289 eV

atom x y z Fx Fy Fz
C1 -0.254 0.599 4.240 4.760 -2.188 -4.608
C2 -0.472 0.258 2.929 -0.415 0.627 1.905
O3 0.502 -0.180 2.069 0.025 0.140 0.503
C4 0.059 -0.420 0.752 -0.066 0.002 -0.019
C5 -0.152 0.840 -0.012 0.011 0.022 0.025
C6 -0.931 0.991 -1.087 -0.009 -0.021 -0.007
C7 -1.732 -0.066 -1.784 -0.022 0.026 0.005
C8 -1.322 -0.115 -3.253 0.000 0.002 -0.014
O9 -1.975 0.405 -4.118 0.011 -0.010 0.010
O10 -0.170 -0.731 -3.514 -0.008 0.014 0.000
S11 1.360 -1.526 0.057 0.009 -0.020 -0.017
C12 2.649 -0.301 -0.126 0.012 -0.010 0.008
O13 0.892 -1.872 -1.316 0.000 0.011 0.034
H14 -0.983 0.904 4.836 -2.948 1.208 2.343
H15 0.815 0.501 4.573 -1.372 0.244 -0.007
H16 -1.467 0.322 2.507 -0.006 -0.043 -0.142
H17 -0.824 -1.066 0.745 0.008 0.008 0.007
H18 0.394 1.693 0.373 -0.010 -0.010 -0.007
H19 -0.994 1.979 -1.528 0.007 0.013 -0.002
H20 -2.788 0.201 -1.772 0.018 -0.007 -0.003
H21 -1.594 -1.045 -1.330 0.001 -0.014 0.003
H22 0.228 -1.099 -2.699 0.001 -0.007 -0.003
H23 2.333 0.431 -0.865 -0.004 0.013 -0.007
H24 2.830 0.156 0.845 0.002 0.000 0.002
H25 3.535 -0.830 -0.467 -0.004 0.000 -0.006

Cc1ccc(CC(O)(O)S)cc1:

Energy above the relaxed shape: 4.113 eV

atom x y z Fx Fy Fz
C1 -0.989 2.619 2.719 -1.876 2.460 1.373
C2 -0.601 1.549 1.934 3.510 -6.611 -6.365
C3 -1.321 0.338 1.520 -2.986 4.906 5.102
C4 -0.931 -0.685 0.737 0.342 1.645 0.762
C5 0.248 -0.721 0.127 3.467 3.129 -1.188
C6 0.640 -1.810 -0.746 -1.772 -0.791 -2.407
C7 0.398 -1.394 -2.460 -1.719 1.108 8.351
O8 -0.938 -0.974 -2.495 -1.177 0.845 -0.636
O9 1.292 -0.443 -2.539 1.237 3.701 -6.144
S10 0.578 -2.798 -3.314 0.486 -3.742 -3.271
C11 1.023 0.515 0.268 2.698 -1.797 0.435
C12 0.671 1.473 1.212 0.907 3.509 0.776
H13 -1.520 3.379 2.132 -0.307 -0.258 0.045
H14 -0.149 3.173 3.069 0.699 0.138 0.764
H15 -1.639 2.263 3.508 -0.103 0.407 0.437
H16 -2.318 0.378 2.123 1.325 -0.950 -1.523
H17 -1.521 -1.469 0.631 -2.861 -3.442 -0.313
H18 1.637 -2.120 -0.676 1.612 -0.199 0.112
H19 0.006 -2.707 -0.611 0.201 0.543 0.014
H20 -1.230 -0.240 -1.853 1.631 -1.797 -1.108
H21 1.165 -0.095 -3.612 0.865 -0.975 4.168
H22 1.950 -2.961 -3.351 -1.051 0.649 0.386
H23 2.171 0.554 -0.100 -3.064 -0.101 0.518
H24 1.470 2.396 1.355 -2.064 -2.375 -0.284

COCc1ccc(B(O)O)s1:

Energy above the relaxed shape: 7.198 eV

atom x y z Fx Fy Fz
C1 0.963 0.767 3.128 -0.549 -1.125 -6.486
O2 2.006 1.209 1.954 0.297 -2.538 3.026
C3 1.503 1.731 0.815 -2.101 4.533 0.055
C4 0.542 0.945 0.021 -4.270 5.336 1.273
C5 -0.853 1.206 -0.360 4.752 0.564 1.759
C6 -1.349 0.296 -1.124 -2.244 -7.942 -4.846
C7 -0.435 -0.966 -1.469 1.164 12.631 7.081
B8 -0.801 -2.208 -1.871 -6.572 2.354 -3.330
O9 -1.767 -2.346 -2.768 4.541 -6.671 -2.631
O10 -0.057 -3.113 -1.969 10.978 -11.484 1.037
S11 0.964 -0.416 -0.433 1.891 -9.397 -4.278
H12 0.514 1.710 3.269 -0.355 0.855 1.466
H13 0.118 0.093 2.548 2.192 1.389 1.650
H14 1.575 0.185 3.780 0.086 0.294 0.666
H15 2.305 2.201 0.160 -0.574 -0.965 0.976
H16 0.847 2.633 1.135 0.866 -0.601 -0.610
H17 -1.342 2.037 -0.128 -1.791 3.501 1.190
H18 -2.436 0.142 -1.524 2.061 1.025 0.878
H19 -2.417 -1.855 -2.681 -9.538 7.251 0.762
H20 -0.021 -3.932 -2.479 -0.835 0.992 0.364

C#C/C(=C\C=O)C1CC1:

Energy above the relaxed shape: 6.953 eV

atom x y z Fx Fy Fz
C1 -0.492 -2.916 1.238 -1.353 -23.464 8.967
C2 -0.527 -1.929 0.847 1.944 25.859 -10.271
C3 -0.121 -0.361 0.163 -4.173 -2.781 -1.887
C4 -0.971 0.054 -0.896 -2.625 0.450 2.909
C5 -2.397 -0.604 -1.130 2.427 7.620 -6.596
O6 -3.024 0.109 -2.100 1.611 -4.313 5.166
C7 1.093 0.390 0.494 -0.030 -11.158 6.198
C8 1.808 1.016 -0.490 2.946 3.679 0.069
C9 1.089 1.706 0.820 0.151 5.050 0.463
H10 -0.803 -3.953 1.579 1.139 2.089 -0.551
H11 -1.162 1.171 -1.257 1.489 -2.416 0.488
H12 -2.481 -1.560 -0.784 -1.536 -2.558 0.880
H13 1.694 -0.512 1.374 -1.200 2.899 -2.670
H14 1.269 1.250 -1.374 0.344 0.064 -0.909
H15 2.918 1.076 -0.319 -1.409 -0.079 -1.010
H16 1.676 2.204 1.610 0.104 -0.888 -0.621
H17 0.142 2.235 0.733 0.170 -0.055 -0.626